Reaction enthalpies from bond strengths, computed (gas phase, 298.15 K, bond dissociation enthalpies in kcal/mol, ±0.6 kcal/mol):

C#CCc1cc(S(C)=O)on1 + CCl -> Cc1cc(S(C)=O)on1 + C#CCCl: ΔH 0.2 kcal/mol
  broken: C-C in C#CCc1cc(S(C)=O)on1 96.7, C-Cl in CCl 83.6
  formed: C-C in Cc1cc(S(C)=O)on1 110.5, C-Cl in C#CCCl 69.6

C#CCc1ccon1 + Br -> C#CCc1cc(Br)on1 + [H][H]: ΔH 17.3 kcal/mol
  broken: C-H in C#CCc1ccon1 118.6, Br-H in Br 87.2
  formed: C-Br in C#CCc1cc(Br)on1 84.4, H-H in [H][H] 104.1

C#Cc1cc(-c2ccc(C#N)cc2)on1 + Cl -> C#Cc1cc(-c2ccc(C#N)cc2Cl)on1 + [H][H]: ΔH 18.1 kcal/mol
  broken: C-H in C#Cc1cc(-c2ccc(C#N)cc2)on1 114.9, Cl-H in Cl 103.0
  formed: C-Cl in C#Cc1cc(-c2ccc(C#N)cc2Cl)on1 95.7, H-H in [H][H] 104.1